Computed positions (pm) and forces (nN, ±0.014), a distorted molecule. Atoms in the order of the SMILES, hydrogens last

**Nc1ccc(CCC[C@H]2CO2)cc1**

Energy above the relaxed shape: 1580 zJ

atom x y z Fx Fy Fz
N1 -91.9 113.6 420.7 -1.040 7.432 3.530
C2 -77.8 129.9 278.4 -7.257 -9.926 2.450
C3 -141.3 19.2 205.0 2.380 2.241 1.389
C4 -122.2 11.4 72.4 -3.566 -7.472 -2.354
C5 -50.5 109.3 8.6 -12.955 -21.271 -25.147
C6 -34.7 103.8 -147.4 5.449 1.155 -2.150
C7 123.0 53.2 -197.5 -5.190 -4.108 6.405
C8 141.4 -108.8 -147.2 -15.314 7.554 2.483
C9 65.4 -197.5 -229.6 -2.759 0.725 -6.547
C10 28.5 -322.5 -182.8 2.049 14.215 17.079
O11 -80.3 -217.2 -183.6 4.291 -1.001 -1.416
C12 1.0 182.9 77.8 20.894 31.880 8.881
C13 -6.0 212.0 205.1 -2.070 -1.787 6.458
H14 -88.9 221.4 468.9 0.050 -6.245 -2.396
H15 -182.0 71.6 461.9 2.804 1.385 -2.706
H16 -176.2 -66.6 253.3 -1.442 -1.329 1.612
H17 -155.4 -88.3 14.8 0.945 4.017 1.896
H18 -105.5 35.4 -196.2 0.185 0.887 0.388
H19 -20.5 205.3 -200.1 -2.279 -1.741 1.974
H20 193.4 103.5 -131.7 0.138 0.686 -0.699
H21 142.9 58.8 -301.7 -0.080 0.569 -1.292
H22 124.5 -101.5 -39.0 -0.624 -1.262 -0.709
H23 228.7 -101.4 -164.5 18.862 -1.209 -3.334
H24 72.5 -194.7 -351.6 -0.088 0.882 5.036
H25 7.7 -394.7 -228.0 -4.620 -17.167 -11.676
H26 59.0 -339.7 -74.4 -0.553 -0.234 -2.398
H27 67.8 290.2 23.9 -2.518 -5.119 1.481
H28 27.7 277.7 271.3 4.307 6.243 1.765